A distorted molecule, calculated positions (Å) and forces (eV/Å, ±0.009). Atoms in the order of the SMILES, hydrogens last

CCCC(=O)OC(=O)CCC#N:

Energy above the relaxed shape: 1.446 eV

{"atoms": ["C", "C", "C", "C", "O", "O", "C", "O", "C", "C", "C", "N", "H", "H", "H", "H", "H", "H", "H", "H", "H", "H", "H"],
 "positions": [[-2.581, -2.725, 0.959], [-3.069, -1.48, 0.232], [-2.073, -0.253, 0.429], [-0.911, -0.417, -0.382], [-0.627, -1.243, -1.1], [-0.063, 0.608, -0.072], [1.369, 0.483, -0.194], [1.872, -0.547, -0.002], [1.967, 1.792, -0.578], [3.458, 1.738, -0.505], [4.183, 2.975, -0.835], [4.641, 3.945, -1.009], [-2.48, -2.531, 2.01], [-1.554, -3.003, 0.574], [-3.301, -3.56, 0.87], [-4.003, -1.189, 0.657], [-3.246, -1.643, -0.763], [-2.56, 0.621, 0.047], [-1.95, -0.16, 1.485], [1.642, 2.175, -1.464], [1.624, 2.538, 0.16], [3.846, 0.882, -1.183], [3.838, 1.363, 0.463]],
 "forces": [[0.871, -0.445, -0.942], [1.342, 1.189, 2.579], [-4.029, -2.022, -0.283], [1.046, 3.425, 4.132], [1.228, -4.887, -4.686], [2.129, 1.984, 0.038], [-3.32, 1.127, -0.963], [1.685, -1.775, 0.491], [0.706, 0.426, 3.449], [2.47, -2.316, -0.922], [-5.059, -9.174, 1.916], [4.409, 8.945, -1.757], [0.077, 0.187, 0.601], [-1.27, -0.047, 0.379], [0.544, 0.306, -0.205], [-0.745, 0.311, 0.359], [-0.18, -0.515, -2.571], [-0.408, 0.733, 0.092], [0.782, 0.383, 0.535], [-1.101, 0.513, -2.665], [-0.111, -0.32, -0.115], [-0.609, 1.494, 0.693], [-0.46, 0.48, -0.153]]}